## Conformers of CS[C@@H]1C[C@@H](CCc2c3c(cn2C(N)=O)CCNC3)[C@@H]1N, calculated (isolated molecules, atoms numbered as in the SMILES, hydrogens last, machine-learned potential, ±0.1 kcal/mol)

conformer: shape, ΔE (kcal/mol)
1: C1-S2-C3-C4 -73°; C4-C5-C6-C7 172°; C5-C6-C7-C8 56°; C6-C7-C8-C9 46°; C11-N12-C13-N14 -149°; hydrogen bond N14-H···N21 1.98 Å, 0.00
2: C1-S2-C3-C4 174°; C4-C5-C6-C7 169°; C5-C6-C7-C8 47°; C6-C7-C8-C9 -105°; C11-N12-C13-N14 19°, 1.46
3: C1-S2-C3-C4 -177°; C4-C5-C6-C7 -69°; C5-C6-C7-C8 176°; C6-C7-C8-C9 -103°; C11-N12-C13-N14 16°, 1.66
4: C1-S2-C3-C4 -73°; C4-C5-C6-C7 175°; C5-C6-C7-C8 61°; C6-C7-C8-C9 -106°; C11-N12-C13-N14 17°, 3.06
5: C1-S2-C3-C4 -169°; C4-C5-C6-C7 173°; C5-C6-C7-C8 -176°; C6-C7-C8-C9 -97°; C11-N12-C13-N14 -14°, 3.26